Geometry (calculated, isolated molecules, Å, at the energy minimum):

30
C13H14O2S
C 0.0021 -1.5784 0.4513
H 1.1965 0.0569 -0.3022
H -2.1066 -1.6292 -0.0054
S -0.1096 -2.5849 -2.1800
C 1.5088 -3.4731 -0.4217
H -0.9754 2.4912 2.6409
C 0.1692 3.9873 -0.7228
C 0.1682 2.6036 -0.5448
H -1.6316 -0.3718 1.9683
C -0.6544 4.2962 1.5092
C 0.9395 -3.8602 -2.6327
O -1.8578 -1.3044 2.0330
H 0.6109 -1.6951 1.3508
O -0.3004 0.7402 0.9509
H 0.4955 4.3924 -1.6702
C -0.6613 2.9247 1.7020
C -0.2524 2.0779 0.6719
C 0.5276 -2.5331 -0.5773
C -1.4472 -1.9094 0.8264
H -1.5392 -2.9842 0.9721
C 1.7467 -4.2352 -1.5988
H 2.0377 -3.6129 0.5094
H 0.4925 1.9631 -1.3499
H -0.4490 -0.0180 -0.9652
C -0.2397 4.8371 0.2931
C 0.1517 -0.1524 -0.0594
H 2.4808 -5.0220 -1.6730
H 0.9044 -4.2595 -3.6318
H -0.9711 4.9467 2.3120
H -0.2362 5.9067 0.1440
SMILES: OC[C@H](COc1ccccc1)c1cccs1

24
C9H12O2S
C 0.7417 2.1869 -1.5971
S -1.1761 3.3410 0.9190
C 0.1436 -1.0210 -0.0553
H -0.3772 4.2330 0.3250
H -0.4329 1.1944 1.5062
C 0.4591 -3.3378 0.5206
O 0.7380 0.0989 -0.5633
H 1.1059 -4.2013 0.5858
C 0.9669 -2.1435 0.0369
C -1.1887 -1.1005 0.3398
H -1.8459 -0.2466 0.2799
H -2.7207 -2.3647 1.1298
C -0.0532 1.9266 0.7963
H 1.9967 -2.0572 -0.2784
O 2.0635 2.4632 -1.1807
C -0.0009 1.3206 -0.5991
H 0.9457 2.2165 1.1103
H 0.7300 1.6847 -2.5672
H -1.0100 1.1454 -0.9796
H 2.5050 1.6172 -1.0720
H -1.2673 -4.3600 1.2997
C -1.6853 -2.3100 0.8247
H 0.2349 3.1436 -1.7008
C -0.8729 -3.4293 0.9196
SMILES: OC[C@H](CS)Oc1ccccc1

22
C8H11NOS
C -1.6375 -0.5607 0.6627
H -0.7625 -0.6586 -1.7653
H 1.0598 0.5739 -2.8375
H 1.9864 -1.2625 0.5655
H 0.3628 1.4697 3.1544
C -0.4158 -0.0519 0.2294
H -0.6228 2.5148 -0.8086
C 1.0713 -1.5278 -1.1257
H -2.2594 -1.1382 -0.0081
C -0.1952 0.8892 2.4307
H -3.0132 -0.6994 2.3056
C 0.3163 0.6956 1.1517
H 1.2683 1.1346 0.8863
O 2.2341 -1.2682 -0.3619
H 1.6222 1.1878 -1.2981
H 1.4193 -1.7311 -2.1378
S -0.3899 2.2528 -2.0998
C 0.7368 0.8579 -1.8357
C 0.0919 -0.3467 -1.1587
N -1.3641 0.3998 2.8491
H 0.5540 -2.4186 -0.7597
C -2.0628 -0.3125 1.9615
SMILES: OC[C@H](CS)c1ccncc1